A relaxed molecule, calculated positions (Å). Atoms in the order of the SMILES, hydrogens last

**C/N=C/CCN**

Double bond: N2=C3

atom	x (Å)	y (Å)	z (Å)
C1	1.160	-2.217	-0.468
N2	0.365	-1.014	-0.313
C3	0.421	-0.427	0.809
C4	-0.348	0.820	1.114
C5	-1.203	1.329	-0.031
N6	-0.359	1.778	-1.135
H7	1.866	-2.074	-1.285
H8	0.508	-3.044	-0.742
H9	1.715	-2.482	0.438
H10	1.052	-0.820	1.618
H11	0.364	1.596	1.409
H12	-0.970	0.622	1.991
H13	-1.782	2.182	0.323
H14	-1.912	0.545	-0.319
H15	-0.923	2.243	-1.833
H16	0.045	0.961	-1.576